Molecules relaxed and distorted: calculated positions (Å); atoms in the order of the SMILES, hydrogens last

NC(=O)CC(=O)COS(=O)(=O)O:

5.717 eV higher:
{"atoms": ["N", "C", "O", "C", "C", "O", "C", "O", "S", "O", "O", "O", "H", "H", "H", "H", "H", "H", "H"],
 "positions": [[-1.41, -1.133, 1.751], [-0.16, -0.624, 1.836], [0.147, 0.36, 2.324], [0.712, -1.069, 0.321], [-0.191, -1.17, -0.844], [-1.132, -1.704, -1.069], [0.301, -0.173, -1.993], [1.097, 0.824, -1.394], [0.234, 2.149, -0.593], [0.582, 3.238, -1.289], [-0.983, 1.6, -0.479], [1.009, 2.212, 0.687], [-1.791, -1.653, 1.154], [-2.084, -0.624, 2.343], [1.465, -0.541, 0.557], [0.668, -2.192, 0.648], [1.043, -0.709, -2.463], [-0.328, 0.182, -2.583], [0.895, 1.481, 1.345]]}

Relaxed:
{"atoms": ["N", "C", "O", "C", "C", "O", "C", "O", "S", "O", "O", "O", "H", "H", "H", "H", "H", "H", "H"],
 "positions": [[-1.468, -1.166, 1.798], [-0.298, -0.553, 1.58], [0.079, 0.418, 2.233], [0.561, -1.162, 0.488], [-0.139, -1.103, -0.859], [-1.094, -1.803, -1.101], [0.428, -0.175, -1.918], [1.172, 0.909, -1.362], [0.318, 2.067, -0.662], [0.487, 3.246, -1.413], [-0.975, 1.513, -0.421], [1.091, 2.227, 0.657], [-1.807, -1.826, 1.118], [-2.123, -0.714, 2.411], [1.516, -0.649, 0.476], [0.712, -2.217, 0.716], [1.148, -0.732, -2.517], [-0.383, 0.17, -2.554], [0.777, 1.55, 1.33]]}

CC(C)(C)/C=C/C(=O)OCc1ccco1:

3.654 eV higher:
{"atoms": ["C", "C", "C", "C", "C", "C", "C", "O", "O", "C", "C", "C", "C", "C", "O", "H", "H", "H", "H", "H", "H", "H", "H", "H", "H", "H", "H", "H", "H", "H", "H"],
 "positions": [[1.985, -2.637, 1.289], [0.512, -2.76, 0.894], [0.39, -4.076, 0.081], [-0.307, -2.904, 2.139], [-0.123, -1.658, 0.023], [0.714, -0.534, -0.349], [-0.062, 0.517, -1.097], [-1.146, 0.554, -1.529], [0.822, 1.462, -1.371], [0.307, 2.665, -2.12], [-0.608, 3.558, -1.297], [-1.857, 3.613, -0.961], [-1.98, 4.774, -0.041], [-0.811, 5.204, 0.105], [0.16, 4.45, -0.644], [2.703, -2.493, 0.298], [2.176, -1.693, 1.874], [2.31, -3.432, 1.768], [0.678, -4.896, 0.613], [-0.714, -4.189, -0.283], [0.934, -4.065, -0.828], [-0.006, -3.749, 2.736], [-0.217, -2.027, 2.676], [-1.407, -3.004, 1.93], [-1.012, -1.735, -0.219], [1.676, -0.315, -0.06], [1.125, 3.052, -2.499], [-0.415, 2.246, -2.831], [-2.575, 2.92, -1.312], [-2.813, 5.092, 0.359], [-0.372, 6.067, 0.735]]}

Relaxed:
{"atoms": ["C", "C", "C", "C", "C", "C", "C", "O", "O", "C", "C", "C", "C", "C", "O", "H", "H", "H", "H", "H", "H", "H", "H", "H", "H", "H", "H", "H", "H", "H", "H"],
 "positions": [[1.995, -2.605, 1.223], [0.527, -2.779, 0.853], [0.354, -4.054, 0.021], [-0.314, -2.896, 2.13], [-0.004, -1.629, 0.049], [0.661, -0.531, -0.318], [-0.015, 0.51, -1.117], [-1.152, 0.468, -1.522], [0.821, 1.542, -1.351], [0.246, 2.628, -2.105], [-0.547, 3.54, -1.252], [-1.865, 3.606, -0.936], [-2.009, 4.709, -0.037], [-0.765, 5.222, 0.126], [0.143, 4.527, -0.606], [2.62, -2.533, 0.333], [2.149, -1.711, 1.827], [2.333, -3.465, 1.801], [0.682, -4.922, 0.594], [-0.691, -4.202, -0.253], [0.943, -4.003, -0.895], [0.004, -3.765, 2.706], [-0.201, -2.008, 2.751], [-1.371, -3.013, 1.891], [-1.041, -1.706, -0.267], [1.693, -0.35, -0.055], [1.098, 3.151, -2.528], [-0.38, 2.22, -2.894], [-2.625, 2.933, -1.293], [-2.912, 5.069, 0.423], [-0.376, 6.045, 0.695]]}

C=C[C@H](N/C=C/N(C)C)OC:

Relaxed:
{"atoms": ["C", "C", "C", "N", "C", "C", "N", "C", "C", "O", "C", "H", "H", "H", "H", "H", "H", "H", "H", "H", "H", "H", "H", "H", "H", "H", "H"],
 "positions": [[-3.276, -2.031, 1.143], [-2.508, -2.076, 0.057], [-1.181, -1.383, -0.109], [-1.025, -0.338, 0.845], [0.18, 0.39, 0.905], [1.267, 0.145, 0.156], [2.535, 0.711, 0.347], [3.184, 1.071, -0.899], [2.61, 1.761, 1.334], [-1.013, -1.0, -1.481], [-1.835, 0.08, -1.869], [-2.982, -1.472, 2.02], [-4.211, -2.571, 1.18], [-2.808, -2.664, -0.802], [-0.37, -2.098, 0.042], [-1.846, 0.238, 0.945], [0.191, 1.135, 1.687], [1.223, -0.57, -0.653], [2.706, 1.933, -1.387], [4.227, 1.316, -0.708], [3.146, 0.226, -1.585], [1.978, 2.626, 1.078], [3.641, 2.101, 1.412], [2.298, 1.383, 2.306], [-2.891, -0.12, -1.663], [-1.541, 1.004, -1.363], [-1.701, 0.205, -2.938]]}

6.639 eV higher:
{"atoms": ["C", "C", "C", "N", "C", "C", "N", "C", "C", "O", "C", "H", "H", "H", "H", "H", "H", "H", "H", "H", "H", "H", "H", "H", "H", "H", "H"],
 "positions": [[-3.257, -1.946, 1.05], [-2.516, -2.049, -0.105], [-1.253, -1.376, -0.055], [-0.968, -0.343, 0.939], [0.203, 0.232, 0.901], [1.274, 0.181, 0.105], [2.584, 0.711, 0.278], [3.231, 1.06, -0.992], [2.833, 1.791, 1.269], [-0.997, -1.026, -1.512], [-1.822, 0.147, -1.675], [-2.891, -1.478, 2.064], [-4.202, -2.574, 1.131], [-2.872, -2.708, -0.863], [-0.4, -2.029, -0.03], [-1.777, 0.283, 1.073], [0.206, 1.208, 1.791], [1.214, -0.569, -0.599], [2.568, 1.915, -1.426], [4.24, 1.277, -0.841], [3.175, 0.189, -1.377], [2.009, 2.623, 1.053], [3.556, 2.148, 1.495], [2.348, 1.487, 2.319], [-2.821, 0.093, -1.819], [-1.49, 1.092, -1.493], [-1.703, 0.302, -2.748]]}

CC(=O)O/C=C\C=C\CF:

Relaxed:
{"atoms": ["C", "C", "O", "O", "C", "C", "C", "C", "C", "F", "H", "H", "H", "H", "H", "H", "H", "H", "H"],
 "positions": [[-3.23, 0.38, -1.623], [-2.163, 1.388, -1.332], [-2.199, 2.557, -1.596], [-1.108, 0.787, -0.709], [-0.039, 1.59, -0.376], [1.022, 1.066, 0.243], [1.158, -0.33, 0.609], [2.223, -0.818, 1.261], [2.331, -2.242, 1.672], [3.475, -2.815, 1.121], [-2.826, -0.407, -2.256], [-3.559, -0.079, -0.693], [-4.062, 0.869, -2.116], [-0.144, 2.629, -0.647], [1.83, 1.742, 0.485], [0.347, -0.995, 0.342], [3.046, -0.167, 1.529], [1.471, -2.817, 1.332], [2.425, -2.34, 2.755]]}

9.413 eV higher:
{"atoms": ["C", "C", "O", "O", "C", "C", "C", "C", "C", "F", "H", "H", "H", "H", "H", "H", "H", "H", "H"],
 "positions": [[-3.185, 0.42, -1.541], [-1.984, 1.355, -1.302], [-2.095, 2.507, -1.795], [-1.118, 0.848, -0.899], [-0.079, 1.618, -0.323], [1.151, 1.136, 0.293], [1.334, -0.224, 0.675], [2.11, -1.011, 1.413], [2.44, -2.168, 1.708], [3.301, -2.642, 1.009], [-2.76, -0.281, -2.417], [-3.4, -0.218, -0.62], [-3.945, 0.834, -2.075], [-0.107, 2.693, -0.756], [1.813, 1.897, 0.422], [0.234, -1.179, 0.416], [2.897, -0.262, 1.565], [1.595, -2.861, 1.378], [2.285, -2.275, 2.786]]}